Computed electron affinities of radicals (isolated molecules, 298.15 K, from a machine-learned potential, ±1.9 kJ/mol)

radical             anion                electron affinity (kJ/mol)
C[C](C#N)CCN(C)C    C[C-](C#N)CCN(C)C    116.4
C=NOC(=O)[CH]C(C)C  C=NOC(=O)[CH-]C(C)C  179.4
OC1CN=N[N]1         OC1CN=N[N-]1         251.3
CC(C)[SiH2]OC[S]    CC(C)[SiH2]OC[S-]    252.8
[NH]c1ccc(C=O)nc1   [NH-]c1ccc(C=O)nc1   256.1
C=C[CH]C(=O)C(=O)O  C=C[CH-]C(=O)C(=O)O  267.5
[O]C1CN=NN1         [O-]C1CN=NN1         268.5